Bond strengths, calculated (gas phase, 298.15 K, ±2 kJ/mol):

**CC(=O)CC(C)(C)CO**

| bond | radicals formed | bond dissociation enthalpy (kJ/mol) |
| --- | --- | --- |
| C-C | methyl radical ([CH3]) + CC(C)(CO)C[C]=O | 358 |
| C-C | acetyl radical (C[C]=O) + [CH2]C(C)(C)CO | 356 |
| C-C | [CH2]C(C)=O + C[C](C)CO | 349 |
| C-C | C[C](CO)CC(C)=O + methyl radical ([CH3]) | 365 |
| C-C | C[C](C)CC(C)=O + [CH2]O | 358 |
| C-O | [CH2]C(C)(C)CC(C)=O + hydroxyl radical ([OH]) | 409 |
| C-H | [CH2]C(=O)CC(C)(C)CO + hydrogen atom ([H]) | 406 |
| C-H | CC(=O)[CH]C(C)(C)CO + hydrogen atom ([H]) | 396 |
| C-H | [CH2]C(C)(CO)CC(C)=O + hydrogen atom ([H]) | 427 |
| C-H | CC(=O)CC(C)(C)[CH]O + hydrogen atom ([H]) | 395 |
| O-H | CC(=O)CC(C)(C)C[O] + hydrogen atom ([H]) | 442 |

**COC(=O)c1cncc(Cl)c1**

| bond | radicals formed | bond dissociation enthalpy (kJ/mol) |
| --- | --- | --- |
| C-O | methyl radical ([CH3]) + [O]C(=O)c1cncc(Cl)c1 | 374 |
| C-O | methoxy radical (C[O]) + O=[C]c1cncc(Cl)c1 | 425 |
| C-C | CO[C]=O + Clc1c[c]cnc1 | 448 |
| C-Cl | COC(=O)c1c[c]cnc1 + chlorine atom ([Cl]) | 403 |
| C-H | [CH2]OC(=O)c1cncc(Cl)c1 + hydrogen atom ([H]) | 417 |
| C-H | COC(=O)c1[c]ncc(Cl)c1 + hydrogen atom ([H]) | 457 |
| C-H | COC(=O)c1cn[c]c(Cl)c1 + hydrogen atom ([H]) | 455 |
| C-H | COC(=O)c1[c]c(Cl)cnc1 + hydrogen atom ([H]) | 482 |

**C=CC=CC=CC(F)(F)F**

| bond | radicals formed | bond dissociation enthalpy (kJ/mol) |
| --- | --- | --- |
| C-C | vinyl radical ([CH]=C) + [CH]=CC=CC(F)(F)F | 494 |
| C-C | [CH]=CC=C + [CH]=CC(F)(F)F | 503 |
| C-C | [CH]=CC=CC=C + F[C](F)F | 462 |
| C-F | C=CC=CC=C[C](F)F + fluorine atom ([F]) | 449 |
| C-H | [CH]=CC=CC=CC(F)(F)F + hydrogen atom ([H]) | 469 |
| C-H | C=[C]C=CC=CC(F)(F)F + hydrogen atom ([H]) | 402 |
| C-H | C=C[C]=CC=CC(F)(F)F + hydrogen atom ([H]) | 435 |
| C-H | C=CC=[C]C=CC(F)(F)F + hydrogen atom ([H]) | 436 |
| C-H | C=CC=C[C]=CC(F)(F)F + hydrogen atom ([H]) | 411 |
| C-H | C=CC=CC=[C]C(F)(F)F + hydrogen atom ([H]) | 479 |

**C=Cc1ccc(OC(C)=O)nn1**

| bond | radicals formed | bond dissociation enthalpy (kJ/mol) |
| --- | --- | --- |
| C-C | vinyl radical ([CH]=C) + CC(=O)Oc1cc[c]nn1 | 478 |
| C-O | C=Cc1cc[c]nn1 + CC([O])=O | 413 |
| C-O | C=Cc1ccc([O])nn1 + acetyl radical (C[C]=O) | 329 |
| C-C | C=Cc1ccc(O[C]=O)nn1 + methyl radical ([CH3]) | 390 |
| C-H | [CH]=Cc1ccc(OC(C)=O)nn1 + hydrogen atom ([H]) | 463 |
| C-H | C=[C]c1ccc(OC(C)=O)nn1 + hydrogen atom ([H]) | 447 |
| C-H | C=Cc1[c]cc(OC(C)=O)nn1 + hydrogen atom ([H]) | 464 |
| C-H | C=Cc1c[c]c(OC(C)=O)nn1 + hydrogen atom ([H]) | 471 |
| C-H | [CH2]C(=O)Oc1ccc(C=C)nn1 + hydrogen atom ([H]) | 412 |

**OC(F)C(O)CF**

| bond | radicals formed | bond dissociation enthalpy (kJ/mol) |
| --- | --- | --- |
| C-O | hydroxyl radical ([OH]) + OC([CH]F)CF | 444 |
| C-F | O[CH]C(O)CF + fluorine atom ([F]) | 488 |
| C-C | O[CH]F + O[CH]CF | 370 |
| C-O | OC(F)[CH]CF + hydroxyl radical ([OH]) | 408 |
| C-C | O[CH]C(O)F + [CH2]F | 370 |
| C-F | [CH2]C(O)C(O)F + fluorine atom ([F]) | 468 |
| O-H | [O]C(F)C(O)CF + hydrogen atom ([H]) | 443 |
| C-H | O[C](F)C(O)CF + hydrogen atom ([H]) | 416 |
| C-H | O[C](CF)C(O)F + hydrogen atom ([H]) | 404 |
| O-H | [O]C(CF)C(O)F + hydrogen atom ([H]) | 454 |
| C-H | OC(F)C(O)[CH]F + hydrogen atom ([H]) | 424 |

**O=CC=C=Cc1ccc(C(F)(F)F)cc1**

| bond | radicals formed | bond dissociation enthalpy (kJ/mol) |
| --- | --- | --- |
| C-C | formyl radical ([CH]=O) + [CH]=C=Cc1ccc(C(F)(F)F)cc1 | 291 |
| C-C | [CH]=C=CC=O + FC(F)(F)c1cc[c]cc1 | 392 |
| C-C | O=CC=C=Cc1cc[c]cc1 + F[C](F)F | 462 |
| C-F | O=CC=C=Cc1ccc([C](F)F)cc1 + fluorine atom ([F]) | 491 |
| C-H | O=[C]C=C=Cc1ccc(C(F)(F)F)cc1 + hydrogen atom ([H]) | 383 |
| C-H | O=C[C]=C=Cc1ccc(C(F)(F)F)cc1 + hydrogen atom ([H]) | 363 |
| C-H | O=CC=C=[C]c1ccc(C(F)(F)F)cc1 + hydrogen atom ([H]) | 353 |
| C-H | O=CC=C=Cc1[c]cc(C(F)(F)F)cc1 + hydrogen atom ([H]) | 477 |
| C-H | O=CC=C=Cc1c[c]c(C(F)(F)F)cc1 + hydrogen atom ([H]) | 478 |

**CC(F)c1ccccc1**

| bond | radicals formed | bond dissociation enthalpy (kJ/mol) |
| --- | --- | --- |
| C-C | methyl radical ([CH3]) + F[CH]c1ccccc1 | 336 |
| C-F | C[CH]c1ccccc1 + fluorine atom ([F]) | 427 |
| C-C | C[CH]F + phenyl radical ([c]1ccccc1) | 430 |
| C-H | [CH2]C(F)c1ccccc1 + hydrogen atom ([H]) | 433 |
| C-H | C[C](F)c1ccccc1 + hydrogen atom ([H]) | 364 |
| C-H | CC(F)c1[c]cccc1 + hydrogen atom ([H]) | 471 |
| C-H | CC(F)c1c[c]ccc1 + hydrogen atom ([H]) | 471 |
| C-H | CC(F)c1cc[c]cc1 + hydrogen atom ([H]) | 472 |

**CS(=O)(=O)c1cccc(OCO)c1**

| bond | radicals formed | bond dissociation enthalpy (kJ/mol) |
| --- | --- | --- |
| C-S | methyl radical ([CH3]) + O=[S](=O)c1cccc(OCO)c1 | 301 |
| C-S | C[S](=O)=O + OCOc1c[c]ccc1 | 348 |
| C-O | CS(=O)(=O)c1c[c]ccc1 + [O]CO | 422 |
| C-O | CS(=O)(=O)c1cccc([O])c1 + [CH2]O | 303 |
| C-O | [CH2]Oc1cccc(S(C)(=O)=O)c1 + hydroxyl radical ([OH]) | 412 |
| C-H | [CH2]S(=O)(=O)c1cccc(OCO)c1 + hydrogen atom ([H]) | 437 |
| C-H | CS(=O)(=O)c1[c]ccc(OCO)c1 + hydrogen atom ([H]) | 483 |
| C-H | CS(=O)(=O)c1c[c]cc(OCO)c1 + hydrogen atom ([H]) | 473 |
| C-H | CS(=O)(=O)c1cc[c]c(OCO)c1 + hydrogen atom ([H]) | 477 |
| C-H | CS(=O)(=O)c1cccc(O[CH]O)c1 + hydrogen atom ([H]) | 407 |
| O-H | CS(=O)(=O)c1cccc(OC[O])c1 + hydrogen atom ([H]) | 443 |
| C-H | CS(=O)(=O)c1[c]c(OCO)ccc1 + hydrogen atom ([H]) | 479 |